## Calculated vibrations (gas phase, harmonic)

### C#CCc1ccc(C(C)C)s1, C10H12S

Vibrational wavenumbers, cm⁻¹: 18, 32, 69, 116, 164, 221, 239, 265, 281, 312, 320, 367, 418, 486, 539, 586, 607, 646, 654, 667, 686, 760, 811, 878, 897, 933, 934, 960, 972, 1019, 1069, 1140, 1173, 1182, 1219, 1239, 1258, 1314, 1342, 1348, 1394, 1403, 1423, 1472, 1492, 1496, 1507, 1512, 1541, 1600, 2180, 3032, 3033, 3037, 3039, 3087, 3105, 3111, 3120, 3122, 3200, 3214, 3464
Zero-point energy: 118.3 kcal/mol
Entropy at 298.15 K (vibrations below 60 cm^-1 counted as 60): 450.7 J/(mol K)
Rotational constants (GHz): 1.963, 0.559, 0.491

### O=C(CO[C@@H]1CO[C@@H]1NO)N[C@]12CCSC[C@@H]1CCCCCN2, C15H27N3O4S

Vibrational wavenumbers, cm⁻¹: 10, 25, 40, 48, 81, 86, 106, 107, 125, 133, 156, 171, 198, 209, 236, 253, 278, 285, 293, 300, 308, 315, 326, 348, 362, 374, 425, 431, 456, 471, 476, 507, 535, 540, 575, 578, 594, 639, 703, 724, 731, 752, 762, 784, 791, 823, 826, 841, 878, 891, 911, 918, 932, 936, 956, 967, 987, 997, 1002, 1018, 1036, 1038, 1054, 1077, 1086, 1091, 1101, 1107, 1131, 1136, 1145, 1159, 1162, 1177, 1183, 1191, 1199, 1211, 1226, 1231, 1249, 1269, 1271, 1278, 1280, 1304, 1312, 1318, 1325, 1335, 1336, 1345, 1355, 1365, 1376, 1388, 1388, 1393, 1395, 1406, 1407, 1421, 1429, 1467, 1473, 1480, 1482, 1484, 1492, 1495, 1499, 1514, 1518, 1529, 1533, 1566, 1738, 2988, 3016, 3019, 3022, 3032, 3037, 3038, 3044, 3050, 3052, 3057, 3060, 3063, 3064, 3065, 3080, 3089, 3093, 3096, 3098, 3105, 3115, 3128, 3489, 3556, 3620, 3842
Zero-point energy: 272.2 kcal/mol
Entropy at 298.15 K (vibrations below 60 cm^-1 counted as 60): 651.6 J/(mol K)
Rotational constants (GHz): 0.372, 0.144, 0.125

### O=C(CO[C@@H]1CO[C@@H]1NO)N[C@]12CCSC[C@H]1CCCCCN2, C15H27N3O4S

Vibrational wavenumbers, cm⁻¹: 12, 17, 30, 58, 75, 86, 89, 101, 121, 138, 145, 157, 172, 192, 229, 244, 278, 280, 301, 307, 316, 328, 340, 342, 358, 424, 440, 453, 475, 488, 492, 512, 526, 543, 556, 598, 625, 639, 677, 691, 726, 751, 754, 757, 784, 814, 829, 841, 884, 903, 908, 924, 933, 940, 959, 966, 986, 992, 1001, 1012, 1034, 1036, 1056, 1064, 1082, 1086, 1094, 1105, 1106, 1124, 1136, 1155, 1169, 1178, 1186, 1190, 1197, 1211, 1216, 1251, 1256, 1274, 1281, 1283, 1288, 1304, 1312, 1312, 1322, 1335, 1343, 1345, 1360, 1368, 1370, 1381, 1385, 1388, 1392, 1402, 1412, 1416, 1422, 1466, 1472, 1479, 1481, 1483, 1490, 1492, 1493, 1505, 1510, 1516, 1526, 1557, 1736, 2970, 3012, 3018, 3024, 3026, 3032, 3048, 3049, 3054, 3054, 3056, 3057, 3058, 3071, 3074, 3074, 3077, 3091, 3106, 3107, 3115, 3119, 3128, 3513, 3540, 3606, 3836
Zero-point energy: 272.0 kcal/mol
Entropy at 298.15 K (vibrations below 60 cm^-1 counted as 60): 655.2 J/(mol K)
Rotational constants (GHz): 0.336, 0.145, 0.139

### C[C@@]1(Nc2snnc2Cl)C[C@H](N)c2oc(F)nc2O1, C9H9ClFN5O2S

Vibrational wavenumbers, cm⁻¹: 21, 30, 71, 96, 129, 159, 164, 194, 217, 221, 242, 258, 285, 293, 338, 355, 360, 398, 413, 443, 462, 516, 539, 548, 565, 591, 609, 655, 668, 682, 710, 731, 739, 781, 807, 812, 870, 879, 922, 942, 970, 977, 1017, 1037, 1061, 1119, 1150, 1188, 1218, 1234, 1259, 1265, 1280, 1294, 1344, 1353, 1382, 1390, 1403, 1424, 1463, 1480, 1492, 1500, 1505, 1588, 1655, 1673, 1726, 3011, 3060, 3067, 3122, 3147, 3150, 3399, 3493, 3580
Zero-point energy: 123.2 kcal/mol
Entropy at 298.15 K (vibrations below 60 cm^-1 counted as 60): 536.5 J/(mol K)
Rotational constants (GHz): 0.447, 0.237, 0.225

### Fc1cnnc2nncnc12, C5H2FN5

Vibrational wavenumbers, cm⁻¹: 123, 177, 245, 268, 411, 471, 479, 498, 573, 598, 618, 694, 721, 847, 869, 928, 936, 971, 977, 1123, 1135, 1151, 1270, 1314, 1341, 1357, 1422, 1527, 1554, 1595, 1631, 3217, 3223
Zero-point energy: 49.0 kcal/mol
Entropy at 298.15 K (vibrations below 60 cm^-1 counted as 60): 357.3 J/(mol K)
Rotational constants (GHz): 2.031, 1.211, 0.759

### C=Cc1nccc(C[C@@H](C[C@H]2CN(C(C)(C)C)CN2)[Si](C)(C)C)n1, C19H34N4Si

Vibrational wavenumbers, cm⁻¹: 21, 28, 31, 37, 45, 51, 62, 84, 94, 116, 118, 135, 146, 156, 162, 173, 178, 189, 204, 205, 218, 225, 228, 253, 259, 276, 291, 298, 307, 335, 343, 359, 371, 394, 401, 432, 471, 485, 486, 496, 551, 573, 586, 616, 624, 641, 677, 694, 699, 708, 742, 758, 769, 785, 804, 828, 837, 853, 859, 861, 865, 884, 888, 909, 922, 924, 940, 944, 958, 969, 999, 1003, 1006, 1024, 1032, 1041, 1043, 1052, 1060, 1072, 1083, 1112, 1126, 1139, 1148, 1158, 1180, 1205, 1220, 1228, 1246, 1257, 1271, 1281, 1287, 1288, 1290, 1295, 1300, 1311, 1320, 1322, 1333, 1351, 1357, 1368, 1389, 1389, 1399, 1404, 1417, 1425, 1457, 1460, 1461, 1462, 1464, 1470, 1471, 1477, 1478, 1482, 1486, 1487, 1492, 1495, 1506, 1510, 1524, 1530, 1535, 1601, 1618, 1679, 2985, 2997, 3000, 3001, 3024, 3025, 3026, 3033, 3033, 3038, 3041, 3047, 3068, 3071, 3092, 3095, 3104, 3106, 3107, 3108, 3109, 3110, 3110, 3111, 3114, 3115, 3118, 3121, 3157, 3170, 3193, 3204, 3255, 3465
Zero-point energy: 318.2 kcal/mol
Entropy at 298.15 K (vibrations below 60 cm^-1 counted as 60): 753.8 J/(mol K)
Rotational constants (GHz): 0.290, 0.154, 0.118